Relaxed molecules, computed positions (Å). Atoms in the order of the SMILES, hydrogens last

## C#CCC(=O)O[C@H](C=C)CC=C

C7 [C@H]: H16, C8, C10 anticlockwise seen from O6

atom x y z
C1 1.484 3.565 0.178
C2 0.630 3.044 0.850
C3 -0.419 2.418 1.648
C4 -0.956 1.146 1.019
O5 -2.123 0.930 0.827
O6 0.042 0.304 0.728
C7 -0.336 -0.950 0.102
C8 -0.631 -1.959 1.163
C9 -1.835 -2.500 1.337
C10 0.847 -1.344 -0.769
C11 1.131 -0.334 -1.838
C12 1.078 -0.602 -3.142
H13 2.238 4.025 -0.411
H14 -0.026 2.163 2.633
H15 -1.259 3.096 1.781
H16 -1.223 -0.770 -0.504
H17 0.201 -2.243 1.797
H18 -2.013 -3.242 2.101
H19 -2.672 -2.203 0.719
H20 1.719 -1.462 -0.120
H21 0.632 -2.316 -1.215
H22 1.378 0.666 -1.503
H23 0.831 -1.592 -3.504
H24 1.283 0.160 -3.881

## COC(=O)CN(C=O)Cc1ccco1

atom x y z
C1 -2.113 -3.271 -0.997
O2 -0.884 -2.678 -0.558
C3 -0.639 -1.465 -1.064
O4 -1.375 -0.883 -1.818
C5 0.678 -0.939 -0.537
N6 0.994 0.366 -1.046
C7 1.977 0.494 -1.975
O8 2.638 -0.421 -2.420
C9 0.203 1.506 -0.619
C10 0.221 1.688 0.855
C11 -0.747 1.619 1.803
C12 -0.102 1.871 3.058
C13 1.207 2.064 2.769
O14 1.426 1.958 1.431
H15 -2.168 -4.230 -0.497
H16 -2.101 -3.398 -2.076
H17 -2.954 -2.642 -0.720
H18 1.472 -1.620 -0.838
H19 0.630 -0.928 0.554
H20 2.123 1.539 -2.285
H21 -0.832 1.386 -0.940
H22 0.611 2.388 -1.114
H23 -1.789 1.415 1.627
H24 -0.549 1.899 4.034
H25 2.071 2.278 3.370

## O=C(/C=C/CCO)CC(F)F

C3=C4 E: C2 and C5 on opposite sides

atom x y z
O1 0.429 -1.687 -2.230
C2 0.575 -0.917 -1.301
C3 -0.243 -1.062 -0.080
C4 -0.137 -0.290 1.008
C5 -0.989 -0.432 2.225
C6 -2.019 0.694 2.302
O7 -2.976 0.614 1.265
C8 1.622 0.179 -1.363
C9 2.124 0.388 -2.767
F10 3.202 1.219 -2.738
F11 1.167 1.007 -3.505
H12 -0.946 -1.886 -0.110
H13 0.577 0.528 1.015
H14 -1.514 -1.387 2.212
H15 -0.365 -0.392 3.119
H16 -2.580 0.614 3.230
H17 -1.513 1.664 2.296
H18 -2.514 0.648 0.423
H19 1.231 1.128 -0.998
H20 2.462 -0.100 -0.726
H21 2.405 -0.529 -3.277

## O=CC/C=C\C(F)(F)F

C4=C5 Z: C3 and C6 on the same side

atom x y z
O1 1.804 1.998 1.325
C2 1.325 1.988 0.219
C3 0.206 1.076 -0.216
C4 -0.219 0.125 0.855
C5 -0.630 -1.127 0.672
C6 -0.718 -1.781 -0.670
F7 -1.289 -2.984 -0.578
F8 0.488 -1.958 -1.234
F9 -1.442 -1.065 -1.545
H10 1.687 2.682 -0.558
H11 0.514 0.571 -1.133
H12 -0.629 1.723 -0.507
H13 -0.175 0.506 1.866
H14 -0.923 -1.752 1.503